# Conformers (computed, gas phase, atoms numbered as in the SMILES, hydrogens last, ±0.004 eV)

## S/C=C/C=C\C=C/Br

conformer	shape	relative energy (eV)
1	H9-S1-C2-C3 0°; C2-C3-C4-C5 180°; C4-C5-C6-C7 -180°	0.000
2	H9-S1-C2-C3 -179°; C2-C3-C4-C5 -180°; C4-C5-C6-C7 -179°	0.010
3	H9-S1-C2-C3 -4°; C2-C3-C4-C5 -39°; C4-C5-C6-C7 171°	0.130
4	H9-S1-C2-C3 2°; C2-C3-C4-C5 178°; C4-C5-C6-C7 -56°	0.154
5	H9-S1-C2-C3 -175°; C2-C3-C4-C5 177°; C4-C5-C6-C7 -56°	0.175

## S/C=C/C=C\C=C\Br

conformer	shape	relative energy (eV)
1	H9-S1-C2-C3 0°; C2-C3-C4-C5 -180°; C4-C5-C6-C7 180°	0.000
2	H9-S1-C2-C3 -180°; C2-C3-C4-C5 180°; C4-C5-C6-C7 180°	0.013
3	H9-S1-C2-C3 0°; C2-C3-C4-C5 -176°; C4-C5-C6-C7 43°	0.126
4	H9-S1-C2-C3 180°; C2-C3-C4-C5 175°; C4-C5-C6-C7 -42°	0.142

## S/C=C/C=C/C=C/C1CCC1

conformer	shape	relative energy (eV)
1	H12-S1-C2-C3 -1°; C2-C3-C4-C5 -180°; C4-C5-C6-C7 -180°; C6-C7-C8-C9 -127°	0.000
2	H12-S1-C2-C3 153°; C2-C3-C4-C5 180°; C4-C5-C6-C7 -180°; C6-C7-C8-C9 -128°	0.010
3	H12-S1-C2-C3 -1°; C2-C3-C4-C5 180°; C4-C5-C6-C7 -180°; C6-C7-C8-C9 -131°	0.047
4	H12-S1-C2-C3 152°; C2-C3-C4-C5 180°; C4-C5-C6-C7 180°; C6-C7-C8-C9 -133°	0.057
5	H12-S1-C2-C3 0°; C2-C3-C4-C5 -180°; C4-C5-C6-C7 180°; C6-C7-C8-C9 50°	0.158

## S/C=C/C=C/C=C\C1CCC1

conformer	shape	relative energy (eV)
1	H12-S1-C2-C3 -160°; C2-C3-C4-C5 180°; C4-C5-C6-C7 180°; C6-C7-C8-C9 128°	0.000
2	H12-S1-C2-C3 0°; C2-C3-C4-C5 180°; C4-C5-C6-C7 180°; C6-C7-C8-C9 179°	0.068
3	H12-S1-C2-C3 -178°; C2-C3-C4-C5 180°; C4-C5-C6-C7 -180°; C6-C7-C8-C9 -178°	0.080
4	H12-S1-C2-C3 -163°; C2-C3-C4-C5 179°; C4-C5-C6-C7 36°; C6-C7-C8-C9 -107°	0.122